**Proton affinities (computed, gas phase, 298.15 K, ±0.5 kcal/mol)**

CN(C)COC(=O)C(N)F

ion formed,atom,proton affinity (kcal/mol)
C[NH+](C)COC(=O)C(N)F,N,222.6

C=CC(OC(C)=O)N(C)C

ion formed,atom,proton affinity (kcal/mol)
C=CC(OC(C)=O)[NH+](C)C,N,228.6

N#CCc1c2cc(C(F)(F)F)ccc2nc2ccnnc12

ion formed,atom,proton affinity (kcal/mol)
N#CCc1c2cc(C(F)(F)F)ccc2nc2cc[nH+]nc12,N,216.2
N#CCc1c2cc(C(F)(F)F)ccc2nc2ccn[nH+]c12,N,213.9
N#CCc1c2cc(C(F)(F)F)ccc2[nH+]c2ccnnc12,N,212.9

NC(=O)c1ccc2ccc(N)cc2n1

ion formed,atom,proton affinity (kcal/mol)
NC(=O)c1ccc2ccc(N)cc2[nH+]1,N,233.0
NC(=[OH+])c1ccc2ccc(N)cc2n1,O,222.2
NC(=O)c1ccc2ccc([NH3+])cc2n1,N,206.4

O=C(OCCO)C(O)F

ion formed,atom,proton affinity (kcal/mol)
OCCOC(=[OH+])C(O)F,O,196.7
O=C([OH+]CCO)C(O)F,O,180.1